Conformers of CS(=O)(=O)[C@@]12C[C@H]1CC[C@@H](/C=N\O)S2 (computed, isolated molecules, atoms numbered as in the SMILES, hydrogens last, machine-learned potential, ±0.4 kJ/mol)

conformer: shape | relative energy (kJ/mol)
1: C1-S2-C5-C6 90°; C9-C10-C11-N12 -134°; C11-N12-O13-H27 180° | 0.00
2: C1-S2-C5-C6 101°; C9-C10-C11-N12 -152°; C11-N12-O13-H27 180° | 12.90